Molecules relaxed and distorted, calculated positions (Å). Atoms in the order of the SMILES, hydrogens last

CO[C@@H]1CC[C@@H](c2ccc(C)cc2)C1=O:

1.05 eV higher:
atom  x (Å)  y (Å)  z (Å)
C1    3.94   1.64   1.24
O2    3.21   0.65   1.84
C3    1.86   0.98   1.55
C4    0.97   0.02   2.33
C5    1.02   -1.27  1.50
C6    0.95   -0.80  0.04
C7    -0.44  -0.67  -0.55
C8    -1.60  -0.78  0.20
C9    -2.85  -0.62  -0.39
C10   -2.98  -0.34  -1.74
C11   -4.33  -0.19  -2.38
C12   -1.81  -0.22  -2.50
C13   -0.56  -0.38  -1.92
C14   1.60   0.60   0.09
O15   1.90   1.26   -0.87
H16   3.93   2.58   1.68
H17   4.10   1.60   0.21
H18   5.12   1.26   1.63
H19   1.67   2.04   1.73
H20   1.33   -0.11  3.35
H21   -0.04  0.42   2.35
H22   0.23   -1.97  1.75
H23   1.98   -1.77  1.67
H24   1.55   -1.42  -0.63
H25   -1.55  -0.99  1.26
H26   -3.74  -0.71  0.23
H27   -4.30  0.52   -3.21
H28   -5.07  0.15   -1.67
H29   -4.68  -1.15  -2.78
H30   -1.88  0.00   -3.56
H31   0.33   -0.27  -2.52

Relaxed:
atom  x (Å)  y (Å)  z (Å)
C1    4.13   1.58   1.30
O2    3.21   0.65   1.84
C3    1.86   0.98   1.55
C4    0.97   0.02   2.33
C5    1.02   -1.27  1.50
C6    0.95   -0.80  0.04
C7    -0.44  -0.67  -0.55
C8    -1.60  -0.78  0.20
C9    -2.85  -0.62  -0.39
C10   -2.98  -0.34  -1.74
C11   -4.33  -0.19  -2.38
C12   -1.81  -0.22  -2.50
C13   -0.56  -0.38  -1.92
C14   1.60   0.60   0.09
O15   1.90   1.26   -0.87
H16   3.93   2.58   1.68
H17   4.10   1.60   0.21
H18   5.12   1.26   1.63
H19   1.67   2.04   1.73
H20   1.33   -0.11  3.35
H21   -0.04  0.42   2.35
H22   0.23   -1.97  1.75
H23   1.98   -1.77  1.67
H24   1.55   -1.42  -0.63
H25   -1.55  -0.99  1.26
H26   -3.74  -0.71  0.23
H27   -4.30  0.52   -3.21
H28   -5.07  0.15   -1.67
H29   -4.68  -1.15  -2.78
H30   -1.88  0.00   -3.56
H31   0.33   -0.27  -2.52

FC(F)(F)O[C@@H]1C=CCOO1:

0.96 eV higher:
atom  x (Å)  y (Å)  z (Å)
F1    -0.88  1.81   2.28
C2    -0.56  2.30   1.13
F3    -1.44  3.23   0.81
F4    0.67   2.92   1.37
O5    -0.56  1.40   0.08
C6    0.44   0.40   0.24
C7    0.71   -0.17  -1.24
C8    0.34   -1.41  -1.48
C9    -0.28  -2.20  -0.34
O10   -0.86  -1.34  0.71
O11   0.27   -0.53  1.11
H12   1.38   0.85   0.56
H13   1.07   0.49   -1.95
H14   0.48   -1.82  -2.38
H15   -1.18  -2.81  -0.72
H16   0.45   -2.91  0.07

Relaxed:
atom  x (Å)  y (Å)  z (Å)
F1    -0.91  1.78   2.27
C2    -0.55  2.31   1.11
F3    -1.42  3.25   0.79
F4    0.65   2.89   1.30
O5    -0.52  1.42   0.10
C6    0.49   0.41   0.17
C7    0.64   -0.15  -1.21
C8    0.33   -1.43  -1.44
C9    -0.30  -2.24  -0.35
O10   -0.86  -1.40  0.63
O11   0.23   -0.57  1.12
H12   1.42   0.85   0.52
H13   1.03   0.50   -1.97
H14   0.49   -1.89  -2.40
H15   -1.15  -2.80  -0.73
H16   0.41   -2.94  0.10

CC(=O)SCC(C)C:

Relaxed:
atom  x (Å)  y (Å)  z (Å)
C1    2.55   1.42   2.09
C2    1.39   0.57   1.66
O3    1.34   -0.63  1.81
S4    0.10   1.49   0.87
C5    -1.00  0.13   0.43
C6    -0.62  -0.59  -0.86
C7    -1.48  -1.84  -1.01
C8    -0.76  0.31   -2.08
H9    2.25   2.45   2.28
H10   3.29   1.42   1.29
H11   3.00   0.98   2.98
H12   -2.00  0.57   0.34
H13   -0.99  -0.55  1.27
H14   0.43   -0.90  -0.76
H15   -1.21  -2.39  -1.91
H16   -2.53  -1.57  -1.07
H17   -1.35  -2.51  -0.16
H18   -0.16  1.22   -1.98
H19   -0.45  -0.20  -2.98
H20   -1.80  0.61   -2.20

0.31 eV higher:
atom  x (Å)  y (Å)  z (Å)
C1    2.55   1.42   2.09
C2    1.39   0.57   1.66
O3    1.34   -0.63  1.81
S4    0.10   1.49   0.87
C5    -1.00  0.13   0.43
C6    -0.72  -0.56  -0.87
C7    -1.48  -1.84  -1.01
C8    -0.76  0.31   -2.08
H9    2.25   2.45   2.28
H10   3.29   1.42   1.29
H11   3.00   0.98   2.98
H12   -2.00  0.57   0.34
H13   -0.99  -0.55  1.27
H14   0.43   -0.90  -0.76
H15   -1.21  -2.39  -1.91
H16   -2.53  -1.57  -1.07
H17   -1.35  -2.51  -0.16
H18   -0.16  1.22   -1.98
H19   -0.45  -0.20  -2.98
H20   -1.80  0.61   -2.20